## Reaction thermochemistry (calculated, gas phase, 298.15 K, from a machine-learned potential, ±3 kJ/mol)

{"reaction": "CC(C)C1COC(CN)C1 + ClCl -> CC(CCl)C1COC(CN)C1 + Cl", "type": "chlorination of a saturated carbon", "heat_of_reaction_kj_per_mol": -118.2}
{"reaction": "CC(C)C1COC(CN)C1 + C -> CC1CC(C(C)C)CO1 + CN", "type": "exchange of groups with methane", "heat_of_reaction_kj_per_mol": 23.5}
{"reaction": "CC(C)C1COC(CN)C1 + ClCl -> CC(C)C1CC(CN)OC1Cl + Cl", "type": "chlorination of a saturated carbon", "heat_of_reaction_kj_per_mol": -147.9}
{"reaction": "CC(C)C1COC(CO)C1 + C -> CC + CCC1COC(CO)C1", "type": "exchange of groups with methane", "heat_of_reaction_kj_per_mol": 18.4}
{"reaction": "CC(C)C1COC(CO)C1 + ClCl -> CC(C)(Cl)C1COC(CO)C1 + Cl", "type": "chlorination of a saturated carbon", "heat_of_reaction_kj_per_mol": -139.0}
{"reaction": "CC(C)C1COC(CO)C1 -> CC(C)C1COC(C=O)C1 + [H][H]", "type": "loss of hydrogen from the alcohol", "heat_of_reaction_kj_per_mol": 85.1}
{"reaction": "CC(C)C1COC(CO)C1 + ClCl -> CC(C)C1(Cl)COC(CO)C1 + Cl", "type": "chlorination of a saturated carbon", "heat_of_reaction_kj_per_mol": -132.9}
{"reaction": "CC(C)C1COC(Cc2ccccc2)C1 + C -> CC1CC(C(C)C)CO1 + Cc1ccccc1", "type": "exchange of groups with methane", "heat_of_reaction_kj_per_mol": 17.5}
{"reaction": "CC(C)C1COC(Cc2ccccc2)C1 + C -> CC + CCC1COC(Cc2ccccc2)C1", "type": "exchange of groups with methane", "heat_of_reaction_kj_per_mol": 19.0}
{"reaction": "CC(C)C1COC(Cc2ccccc2)C1 + ClCl -> CC(C)C1COC(Cl)(Cc2ccccc2)C1 + Cl", "type": "chlorination of a saturated carbon", "heat_of_reaction_kj_per_mol": -148.5}
{"reaction": "CC(C)C1COC(Cc2ccccc2)C1 + O[N+](=O)[O-] -> CC(C)C1COC(Cc2ccccc2[N+](=O)[O-])C1 + O", "type": "nitration of the aromatic ring with nitric acid", "heat_of_reaction_kj_per_mol": -120.2}
{"reaction": "CC(C)C1COC(F)C1 + ClCl -> CC(CCl)C1COC(F)C1 + Cl", "type": "chlorination of a saturated carbon", "heat_of_reaction_kj_per_mol": -117.9}
{"reaction": "CC(C)C1COC(F)C1 + ClCl -> CC(C)C1COC(F)C1Cl + Cl", "type": "chlorination of a saturated carbon", "heat_of_reaction_kj_per_mol": -115.5}
{"reaction": "CC(C)C1COC(F)C1 + C -> CC + CCC1COC(F)C1", "type": "exchange of groups with methane", "heat_of_reaction_kj_per_mol": 18.7}